Calculated tautomers (gas phase, 298.15 K, from a machine-learned potential, ±0.4 kcal/mol):

tautomer A,tautomer B,ΔH (A to B) (kcal/mol),ΔG (A to B) (kcal/mol),B at equilibrium (%)
CC=CC1CC1=[N+]([O-])O,CC=CC1CC1[N+](=O)[O-],-29.0,-28.4,>99